# Conformers (computed, isolated molecules, atoms numbered as in the SMILES, hydrogens last, from a machine-learned potential, ±0.4 kJ/mol)

## COc1ccc(/C=C/C=C/c2ccccc2)cc1

conformer: shape, energy above the lowest (kJ/mol)
- 1: C1-O2-C3-C4 179°; C5-C6-C7-C8 0°; C7-C8-C9-C10 180°; C9-C10-C11-C12 -176°, 0.0
- 2: C1-O2-C3-C4 -178°; C5-C6-C7-C8 178°; C7-C8-C9-C10 180°; C9-C10-C11-C12 -2°, 0.8
- 3: C1-O2-C3-C4 0°; C5-C6-C7-C8 17°; C7-C8-C9-C10 31°; C9-C10-C11-C12 -161°, 15.0

## COc1ccc(/C=C\C=C\c2ccccc2)cc1

- 1: C1-O2-C3-C4 179°; C5-C6-C7-C8 -144°; C7-C8-C9-C10 -173°; C9-C10-C11-C12 -172°, 0.0
- 2: C1-O2-C3-C4 179°; C5-C6-C7-C8 -143°; C7-C8-C9-C10 -176°; C9-C10-C11-C12 -6°, 0.1
- 3: C1-O2-C3-C4 179°; C5-C6-C7-C8 37°; C7-C8-C9-C10 -176°; C9-C10-C11-C12 174°, 0.2

## CC#C/C=C/CC=O

- 1: C4-C5-C6-C7 109°; C5-C6-C7-O8 116°, 0.0
- 2: C4-C5-C6-C7 127°; C5-C6-C7-O8 3°, 0.5
- 3: C4-C5-C6-C7 -23°; C5-C6-C7-O8 120°, 3.6
- 4: C4-C5-C6-C7 5°; C5-C6-C7-O8 -2°, 7.4

## CC#C/C=C\CC=O

- 1: C4-C5-C6-C7 -101°; C5-C6-C7-O8 -120°, 0.0
- 2: C4-C5-C6-C7 -118°; C5-C6-C7-O8 136°, 3.7

## CP(C)Nc1ncnnc1OC(=O)c1cc(S(C)(=O)=O)ncn1

- 1: C1-P2-N4-C5 -52°; P2-N4-C5-N6 1°; N9-C10-O11-C12 -73°; C10-O11-C12-O13 -2°; O11-C12-C14-C15 -163°, 0.0
- 2: C1-P2-N4-C5 -50°; P2-N4-C5-N6 0°; N9-C10-O11-C12 -72°; C10-O11-C12-O13 0°; O11-C12-C14-C15 -162°, 0.1
- 3: C1-P2-N4-C5 -54°; P2-N4-C5-N6 6°; N9-C10-O11-C12 -87°; C10-O11-C12-O13 -8°; O11-C12-C14-C15 -13°, 4.2
- 4: C1-P2-N4-C5 -85°; P2-N4-C5-N6 7°; N9-C10-O11-C12 77°; C10-O11-C12-O13 2°; O11-C12-C14-C15 166°, 5.1
- 5: C1-P2-N4-C5 -136°; P2-N4-C5-N6 173°; N9-C10-O11-C12 -99°; C10-O11-C12-O13 0°; O11-C12-C14-C15 177°, 6.2

## NCc1cccc(S)c1

- 1: H10-N1-C2-C3 -176°; N1-C2-C3-C4 41°; C6-C7-S8-H17 -7°, 0.0
- 2: H10-N1-C2-C3 58°; N1-C2-C3-C4 91°; C6-C7-S8-H17 1°, 0.0
- 3: H10-N1-C2-C3 -57°; N1-C2-C3-C4 -85°; C6-C7-S8-H17 -179°, 0.1